Calculated positions (Å), relaxed molecules. Atoms in no particular order

atom x y z
H1 -1.06 -2.57 -0.81
C2 0.84 2.13 -0.58
H3 1.36 -2.11 -3.35
O4 -1.89 -1.62 1.74
C5 -0.66 -1.56 -0.73
H6 -1.52 -0.90 -0.66
H7 -0.66 -1.41 3.93
H8 2.05 -2.08 -1.73
C9 0.37 2.63 1.70
C10 1.13 -2.23 -2.30
H11 -0.84 1.77 -2.85
H12 0.73 -0.50 0.54
H13 -1.86 0.60 -2.00
H14 0.39 -0.21 3.13
F15 0.77 3.11 2.89
H16 -1.59 2.15 2.43
H17 0.89 -1.89 3.18
H18 -2.32 1.23 0.24
H19 2.25 3.04 0.78
C20 -1.32 1.63 0.34
O21 0.98 0.22 -3.38
C22 -0.45 1.61 -0.74
C23 0.02 -1.24 3.10
C24 1.26 2.64 0.64
C25 -0.69 -1.46 1.79
C26 0.15 -0.04 -2.52
C27 -0.92 2.14 1.58
H28 1.52 2.12 -1.42
H29 0.75 -3.23 -2.11
C30 0.17 -1.44 0.55
C31 -0.85 1.01 -2.07
N32 0.11 -1.27 -1.92
H33 0.91 -2.24 0.62

Bonds of each atom but hydrogen, with their lengths:
C2: C22 1.40, C24 1.39, H28 1.08
O4: C25 1.21
C5: H1 1.09, H6 1.09, C30 1.53, N32 1.45
C9: F15 1.34, C24 1.38, C27 1.39
C10: H3 1.08, H8 1.09, H29 1.09, N32 1.45
F15: C9 1.34
C20: H18 1.08, C22 1.39, C27 1.40
O21: C26 1.22
C22: C2 1.40, C20 1.39, C31 1.51
C23: H7 1.09, H14 1.09, H17 1.09, C25 1.51
C24: C2 1.39, C9 1.38, H19 1.08
C25: O4 1.21, C23 1.51, C30 1.51
C26: O21 1.22, C31 1.52, N32 1.37
C27: C9 1.39, H16 1.08, C20 1.40
C30: C5 1.53, H12 1.09, C25 1.51, H33 1.09
C31: H11 1.09, H13 1.09, C22 1.51, C26 1.52
N32: C5 1.45, C10 1.45, C26 1.37

Double bonds: O4=C25, O21=C26
Aromatic bonds: C2:C22, C2:C24, C9:C24, C9:C27, C20:C22, C20:C27

SMILES: CC(=O)CCN(C)C(=O)Cc1ccc(F)cc1

Atoms in the order of the SMILES: C23, C25, O4, C30, C5, N32, C10, C26, O21, C31, C22, C20, C27, C9, F15, C24, C2

atom x y z
H1 -2.70 -1.98 1.51
H2 1.86 -0.90 0.90
O3 1.53 -1.11 4.69
C4 -0.45 1.26 -0.27
H5 -1.21 1.95 0.06
H6 0.40 1.75 -4.26
H7 0.90 1.31 2.57
H8 0.63 0.34 -5.33
H9 -0.85 1.66 -2.34
H10 -1.74 -0.68 0.94
C11 0.30 0.56 0.66
H12 2.24 -1.19 -1.53
H13 -0.82 1.37 2.28
C14 0.26 0.67 -4.36
C15 0.77 -0.86 3.87
C16 1.49 -0.50 -1.16
C17 -0.09 -0.54 2.91
H18 -0.80 0.44 -4.28
N19 -2.05 -1.24 1.71
C20 0.73 0.21 -2.09
O21 -1.32 -2.48 3.47
C22 1.27 -0.33 0.19
C23 -0.25 1.09 -1.65
O24 1.02 -0.03 -3.40
C25 -1.18 -1.52 2.73
C26 0.07 0.75 2.14

Bonds of each atom but hydrogen, with their lengths:
O3: C15 1.15
C4: H5 1.08, C11 1.38, C23 1.40
C11: C4 1.38, C22 1.40, C26 1.51
C14: H6 1.09, H8 1.09, H18 1.09, O24 1.41
C15: O3 1.15, C17 1.33
C16: H12 1.08, C20 1.40, C22 1.38
C17: C15 1.33, C25 1.48, C26 1.51
N19: H1 1.01, H10 1.00, C25 1.37
C20: C16 1.40, C23 1.39, O24 1.36
O21: C25 1.22
C22: H2 1.08, C11 1.40, C16 1.38
C23: C4 1.40, H9 1.08, C20 1.39
O24: C14 1.41, C20 1.36
C25: C17 1.48, N19 1.37, O21 1.22
C26: H7 1.09, C11 1.51, H13 1.09, C17 1.51

Double bonds: O3=C15, C15=C17, O21=C25
Aromatic bonds: C4:C11, C4:C23, C11:C22, C16:C20, C16:C22, C20:C23

SMILES: COc1ccc(CC(=C=O)C(N)=O)cc1

Atoms in the order of the SMILES: C14, O24, C20, C23, C4, C11, C26, C17, C15, O3, C25, N19, O21, C22, C16